## Conformers (calculated, gas phase, atoms numbered as in the SMILES, hydrogens last, machine-learned potential, ±0.4 kJ/mol)

### NC(=O)CBCF

conformer	shape	energy above the lowest (kJ/mol)
1	H8-N1-C2-O3 -8°; N1-C2-C4-B5 67°; C2-C4-B5-C6 -85°; C4-B5-C6-F7 -1°	0.0
2	H8-N1-C2-O3 8°; N1-C2-C4-B5 -109°; C2-C4-B5-C6 167°; C4-B5-C6-F7 -1°	5.5
3	H8-N1-C2-O3 2°; N1-C2-C4-B5 -109°; C2-C4-B5-C6 -94°; C4-B5-C6-F7 177°	10.8

### NS(=O)(=O)[C@H]1CCCc2nncnc2S1

conformer	shape	energy above the lowest (kJ/mol)
1	H16-N1-S2-O3 -51°; N1-S2-C5-C6 176°	0.0
2	H16-N1-S2-O3 147°; N1-S2-C5-C6 -59°	4.1
3	H16-N1-S2-O3 175°; N1-S2-C5-C6 172°	7.2
4	H16-N1-S2-O3 140°; N1-S2-C5-C6 -84°	9.1
5	H16-N1-S2-O3 -128°; N1-S2-C5-C6 50°	11.8

### [N-]=[N+]=NCO

conformer	shape	energy above the lowest (kJ/mol)
1	N2-N3-C4-O5 65°; N3-C4-O5-H8 63°	0.0
2	N2-N3-C4-O5 67°; N3-C4-O5-H8 -82°	6.9
3	N2-N3-C4-O5 -180°; N3-C4-O5-H8 177°	23.7